Isomers, calculated (gas phase, 298.15 K, machine-learned potential, ±0.3 kcal/mol):

**C19H28N2O**

isomer                                              relative enthalpy (kcal/mol)
c1cc(OCCCC[C@@H]2C[C@H]3CCC[C@@]34CC[C@H]4C2)ncn1   3.9
c1cc(OCCCC[C@@H]2C[C@@H]3CCC[C@@]34CC[C@H]4C2)ncn1  0.0

**C11H18O**

isomer                   relative enthalpy (kcal/mol)
C=CC/C=C\C(=O)CC(C)(C)C  1.7
C=CC/C=C/C(=O)CC(C)(C)C  0.0

**C12H12BrClO**

isomer                            relative enthalpy (kcal/mol)
C=C[C@@H](OC/C=C/Br)c1ccc(Cl)cc1  0.2
C=C[C@@H](OC/C=C\Br)c1ccc(Cl)cc1  0.0

**C3H7NO2S**

isomer                  relative enthalpy (kcal/mol)
CO[C@@H](CS)N=O         76.5
C=CCS(N)(=O)=O          25.5
O=N[C@@H](S)CCO         68.6
CC(=O)ONCS              39.1
C[C@@H](N=O)[S@@](C)=O  82.0
CNC(=O)OCS              0.9
C[S@@](=O)CCN=O         81.9
O=C(O)CNCS              5.4
COC(=O)NCS              1.2
NC[C@@H](S)C(=O)O       0.0
COC[C@@H](S)N=O         79.3
NC(=O)COCS              10.4